Bond dissociation enthalpies (computed, gas phase, 298.15 K, machine-learned potential, ±0.6 kcal/mol):

C[Si](C)(C)C1CCC(CO)CC1:

bond  radicals formed                                       bond dissociation enthalpy (kcal/mol)
O-H   C[Si](C)(C)C1CCC(C[O])CC1 + hydrogen atom ([H])       104.2
C-H   [CH2][Si](C)(C)C1CCC(CO)CC1 + hydrogen atom ([H])     101.1
C-H   C[Si](C)(C)C1C[CH]C(CO)CC1 + hydrogen atom ([H])      98.8
C-H   C[Si](C)(C)C1[CH]CC(CO)CC1 + hydrogen atom ([H])      98.4
C-H   C[Si](C)(C)C1CC[C](CO)CC1 + hydrogen atom ([H])       97.4
C-H   C[Si](C)(C)C1CCC([CH]O)CC1 + hydrogen atom ([H])      95.2
C-H   C[Si](C)(C)[C]1CCC(CO)CC1 + hydrogen atom ([H])       94.5
C-O   [CH2]C1CCC([Si](C)(C)C)CC1 + hydroxyl radical ([OH])  94.0
C-Si  methyl radical ([CH3]) + C[Si](C)C1CCC(CO)CC1         92.7
C-Si  C[Si](C)C + OCC1CC[CH]CC1                             87.3
C-C   C[Si](C)(C)C1CC[CH]CC1 + [CH2]O                       85.8

Cc1ccc(C2CCC(F)CC2)cc1:

bond  radicals formed                                   bond dissociation enthalpy (kcal/mol)
C-F   Cc1ccc(C2CC[CH]CC2)cc1 + fluorine atom ([F])      115.5
C-H   Cc1c[c]c(C2CCC(F)CC2)cc1 + hydrogen atom ([H])    112.3
C-H   Cc1[c]cc(C2CCC(F)CC2)cc1 + hydrogen atom ([H])    112.3
C-C   methyl radical ([CH3]) + FC1CCC(c2cc[c]cc2)CC1    103.3
C-C   Cc1cc[c]cc1 + FC1CC[CH]CC1                        102.4
C-H   Cc1ccc(C2C[CH]C(F)CC2)cc1 + hydrogen atom ([H])   100.0
C-H   Cc1ccc(C2[CH]CC(F)CC2)cc1 + hydrogen atom ([H])   99.0
C-H   Cc1ccc(C2CC[C](F)CC2)cc1 + hydrogen atom ([H])    98.4
C-H   [CH2]c1ccc(C2CCC(F)CC2)cc1 + hydrogen atom ([H])  89.3
C-H   Cc1ccc([C]2CCC(F)CC2)cc1 + hydrogen atom ([H])    88.4

ClC1CCC(Br)CC1:

bond  radicals formed                          bond dissociation enthalpy (kcal/mol)
C-H   ClC1[CH]CC(Br)CC1 + hydrogen atom ([H])  98.8
C-H   ClC1CC[C](Br)CC1 + hydrogen atom ([H])   98.0
C-H   Cl[C]1CCC(Br)CC1 + hydrogen atom ([H])   97.3
C-H   ClC1C[CH]C(Br)CC1 + hydrogen atom ([H])  96.7
C-Cl  chlorine atom ([Cl]) + BrC1CC[CH]CC1     86.3
C-Br  ClC1CC[CH]CC1 + bromine atom ([Br])      72.3

(4-chlorophenyl)cyclohexane (Clc1ccc(C2CCCCC2)cc1):

bond  radicals formed                                bond dissociation enthalpy (kcal/mol)
C-H   Clc1[c]cc(C2CCCCC2)cc1 + hydrogen atom ([H])   114.1
C-H   Clc1c[c]c(C2CCCCC2)cc1 + hydrogen atom ([H])   112.1
C-C   Clc1cc[c]cc1 + [CH]1CCCCC1                     102.9
C-H   Clc1ccc(C2CC[CH]CC2)cc1 + hydrogen atom ([H])  99.1
C-H   Clc1ccc(C2C[CH]CCC2)cc1 + hydrogen atom ([H])  99.0
C-H   Clc1ccc(C2[CH]CCCC2)cc1 + hydrogen atom ([H])  99.0
C-Cl  chlorine atom ([Cl]) + [c]1ccc(C2CCCCC2)cc1    97.3
C-H   Clc1ccc([C]2CCCCC2)cc1 + hydrogen atom ([H])   88.2